## Calculated effects of one substituent (isolated molecules, 298.15 K, from a machine-learned potential, ±2 kJ/mol)

### Bond dissociation enthalpy

| substituent | molecule | product | bond dissociation enthalpy (kJ/mol) |
| --- | --- | --- | --- |
| carbamoyl | CC(=O)NN1CCC(C(N)=O)C1 | CC(=O)NN1[CH]CC(C(N)=O)C1 + [H] | 385 |
| aminomethyl | CC(=O)NN1CCC(CN)C1 | CC(=O)NN1[CH]CC(CN)C1 + [H] | 386 |
| formyl | CC(=O)NN1CCC(C=O)C1 | CC(=O)NN1[CH]CC(C=O)C1 + [H] | 387 |
| acetyl | CC(=O)NN1CCC(C(C)=O)C1 | CC(=O)NN1[CH]CC(C(C)=O)C1 + [H] | 388 |
| vinyl | C=CC1CCN(NC(C)=O)C1 | C=CC1C[CH]N(NC(C)=O)C1 + [H] | 390 |
| chloro | CC(=O)NN1CCC(Cl)C1 | CC(=O)NN1[CH]CC(Cl)C1 + [H] | 390 |
| hydroxymethyl | CC(=O)NN1CCC(CO)C1 | CC(=O)NN1[CH]CC(CO)C1 + [H] | 392 |
| hydroxy | CC(=O)NN1CCC(O)C1 | CC(=O)NN1[CH]CC(O)C1 + [H] | 392 |
| mercapto | CC(=O)NN1CCC(S)C1 | CC(=O)NN1[CH]CC(S)C1 + [H] | 392 |
| ethynyl | C#CC1CCN(NC(C)=O)C1 | C#CC1C[CH]N(NC(C)=O)C1 + [H] | 393 |
| nitro | CC(=O)NN1CCC([N+](=O)[O-])C1 | CC(=O)NN1[CH]CC([N+](=O)[O-])C1 + [H] | 393 |
| acetoxy | CC(=O)NN1CCC(OC(C)=O)C1 | CC(=O)NN1[CH]CC(OC(C)=O)C1 + [H] | 394 |

### Proton affinity

| substituent | molecule | product | proton affinity (kJ/mol) |
| --- | --- | --- | --- |
| methylsulfonyl | C=CCOC(=O)C(O)S(C)(=O)=O | C=CCOC(=O)C([OH2+])S(C)(=O)=O | 785 |
| formyl | C=CCOC(=O)C(O)C=O | C=CCOC(=O)C([OH2+])C=O | 805 |
| carboxy | C=CCOC(=O)C(O)C(=O)O | C=CCOC(=O)C([OH2+])C(=O)O | 809 |
| methylthio | C=CCOC(=O)C(O)SC | C=CCOC(=O)C([OH2+])SC | 812 |
| hydroxymethyl | C=CCOC(=O)C(O)CO | C=CCOC(=O)C([OH2+])CO | 825 |
| methoxycarbonyl | C=CCOC(=O)C(O)C(=O)OC | C=CCOC(=O)C([OH2+])C(=O)OC | 827 |
| acetyl | C=CCOC(=O)C(O)C(C)=O | C=CCOC(=O)C([OH2+])C(C)=O | 831 |
| phenyl | C=CCOC(=O)C(O)c1ccccc1 | C=CCOC(=O)C([OH2+])c1ccccc1 | 834 |
| benzyl | C=CCOC(=O)C(O)Cc1ccccc1 | C=CCOC(=O)C([OH2+])Cc1ccccc1 | 843 |

| substituent | molecule | product | proton affinity (kJ/mol) |
| --- | --- | --- | --- |
| trifluoromethoxy | C=COC(=O)COC(F)(F)F | C=COC(=[OH+])COC(F)(F)F | 795 |
| chloro | C=COC(=O)CCl | C=COC(=[OH+])CCl | 804 |
| bromo | C=COC(=O)CBr | C=COC(=[OH+])CBr | 806 |
| 4-nitrophenyl | C=COC(=O)Cc1ccc([N+](=O)[O-])cc1 | C=COC(=[OH+])Cc1ccc([N+](=O)[O-])cc1 | 812 |
| methyl | C=COC(=O)CC | C=COC(=[OH+])CC | 819 |
| hydroxy | C=COC(=O)CO | C=COC(=[OH+])CO | 820 |
| chloromethyl | C=COC(=O)CCCl | C=COC(=[OH+])CCCl | 824 |
| fluoromethyl | C=COC(=O)CCF | C=COC(=[OH+])CCF | 824 |
| 4-(trifluoromethyl)phenyl | C=COC(=O)Cc1ccc(C(F)(F)F)cc1 | C=COC(=[OH+])Cc1ccc(C(F)(F)F)cc1 | 824 |
| methylsulfonyl | C=COC(=O)CS(C)(=O)=O | C=COC(=[OH+])CS(C)(=O)=O | 826 |
| isopropyl | C=COC(=O)CC(C)C | C=COC(=[OH+])CC(C)C | 827 |
| cyclopropyl | C=COC(=O)CC1CC1 | C=COC(=[OH+])CC1CC1 | 843 |